Conformers of N[C@@H]1C(=O)NC(=O)[C@@H]1c1ccc(Cl)cc1, computed (gas phase, atoms numbered as in the SMILES, hydrogens last, from a machine-learned potential, ±0.4 kJ/mol):

conformer	shape	ΔE (kJ/mol)
1	H16-N1-C2-C3 62°; C6-C8-C9-C10 158°	0.00
2	H16-N1-C2-C3 178°; C6-C8-C9-C10 -39°	0.86
3	H16-N1-C2-C3 -44°; C6-C8-C9-C10 112°	5.89
4	H16-N1-C2-C3 -171°; C6-C8-C9-C10 133°	10.57